Geometry and vibrations (computed, gas phase, Å, at the energy minimum)

**CCO[C@@H]1C[C@@]2(OC)CCC[C@@](F)(OCBr)[C@@]2(N)N1, C12H22BrFN2O3**

41
CCO[C@@H]1C[C@@]2(OC)CCC[C@@](F)(OCBr)[C@@]2(N)N1 C12H22BrFN2O3
H -1.1515 2.1669 -3.5616
C 1.7116 0.5677 0.6607
N 0.6433 -0.3907 0.9356
H 0.3930 2.4906 -2.7545
O -0.7756 0.9357 -2.0202
C -0.2851 1.7061 -3.0964
C -0.0160 -2.0167 -2.1745
H 0.4409 -0.5264 1.9139
H 2.4495 3.0831 3.6814
C -1.2486 -1.5033 -0.0847
C 1.1281 2.4045 2.1286
C -0.4978 -0.1674 0.0831
H 0.3585 -2.8780 -0.2256
H 0.1047 2.0537 1.9974
H -2.9466 -3.2579 0.4666
H 0.7547 2.2177 -0.3639
C -2.3940 -3.0009 1.3636
O 2.0537 1.3898 1.7502
H -1.9624 0.5077 1.3075
H -2.0190 1.1360 -0.1999
C -0.4889 -2.5707 -0.8363
H 2.6400 0.0231 0.4842
C 0.2096 0.3210 -1.2083
C 1.2473 1.2811 -0.6173
H 1.2518 1.9021 4.2141
H -0.8754 -1.7139 -2.7742
H 2.0794 1.4794 -1.2909
H -1.1372 -3.4355 -0.9778
F -2.4176 -1.2576 -0.7963
H 1.7652 -1.1486 -1.3567
H 0.7630 3.5720 3.8915
H 0.5099 -2.7960 -2.7254
C 0.9028 -0.8284 -1.9443
O -1.6345 -1.8572 1.2208
C 1.4156 2.7623 3.5672
N -1.3945 0.8794 0.5550
H 1.2935 -0.4462 -2.8882
Br -1.3163 -4.5857 1.8116
H -3.0460 -2.8737 2.2174
H 1.2645 3.2812 1.4885
H 0.2265 1.0939 -3.8419

Frequencies (harmonic, cm-1): 29, 43, 47, 56, 76, 89, 115, 134, 154, 201, 208, 211, 218, 244, 258, 273, 289, 300, 311, 343, 352, 355, 384, 403, 412, 436, 459, 492, 514, 560, 593, 617, 624, 637, 671, 676, 724, 822, 830, 849, 865, 877, 907, 927, 943, 971, 979, 998, 1009, 1043, 1068, 1075, 1104, 1115, 1117, 1133, 1137, 1137, 1160, 1179, 1184, 1189, 1199, 1201, 1219, 1230, 1240, 1279, 1286, 1302, 1306, 1323, 1326, 1329, 1358, 1381, 1389, 1396, 1401, 1405, 1424, 1443, 1456, 1469, 1476, 1483, 1492, 1495, 1499, 1506, 1509, 1512, 1518, 1543, 1638, 3013, 3018, 3045, 3050, 3052, 3054, 3066, 3074, 3080, 3092, 3092, 3102, 3115, 3125, 3126, 3131, 3135, 3140, 3199, 3491, 3579, 3597
Zero-point energy: 219.5 kcal/mol
Entropy at 298.15 K (vibrations below 60 cm^-1 counted as 60): 607.2 J/(mol K)
Rotational constants (GHz): 0.413, 0.193, 0.154

**CCO[C@@H]1C[C@@]2(OC)CCC[C@](F)(OCBr)[C@@]2(N)N1, C12H22BrFN2O3**

41
CCO[C@@H]1C[C@@]2(OC)CCC[C@](F)(OCBr)[C@@]2(N)N1 C12H22BrFN2O3
H -2.3725 0.0907 -0.1135
H 1.2312 -3.4694 -1.0438
H -2.4488 3.4816 -2.3203
H 0.7165 -5.2957 1.3481
H 1.7423 1.4714 -1.7363
H 2.1179 -1.4927 0.7895
C 0.6738 -5.0613 0.2864
H -0.4079 2.2063 3.1872
O -1.2056 1.3530 1.4586
H 0.9989 -0.3808 2.5725
C 0.9753 2.7445 -0.1659
C 0.3513 -0.5701 1.7177
N -1.6449 -0.5724 -0.3501
C -1.2361 1.5776 2.8513
Br -3.3038 1.5529 -3.6083
C -0.3769 0.1282 -0.4232
C -0.3449 1.1724 -1.5561
H -1.8711 -0.9528 -1.2617
H 2.3184 -3.6624 0.3369
H 1.2245 -5.8235 -0.2630
C 1.0311 -1.4381 0.6584
C 1.2671 -3.6982 0.0280
H 2.0506 1.1142 0.7229
H 0.0793 3.3355 0.0311
H 0.7697 2.8182 -2.3314
O -1.5401 1.9040 -1.4721
H -0.3667 -5.0851 -0.0299
H 1.8266 3.4248 -0.1545
C -0.0420 0.7097 0.9723
H -2.1691 2.0941 3.0567
C -1.9459 2.5680 -2.6097
H 1.2529 2.1434 1.8949
H 0.6325 -1.3944 -1.3860
H -1.1480 2.7433 -3.3228
C 0.8629 2.0805 -1.5329
H -0.5422 -1.0986 2.0425
C 1.1388 1.6838 0.9119
H -1.2191 0.6405 3.4108
F -0.3476 0.4683 -2.7555
O 0.5222 -2.7484 0.7659
N 0.7495 -0.7630 -0.6064

Frequencies (harmonic, cm-1): 24, 38, 52, 59, 68, 82, 93, 128, 164, 178, 196, 202, 233, 238, 252, 260, 279, 295, 306, 336, 347, 361, 379, 395, 422, 433, 465, 496, 521, 550, 571, 616, 630, 643, 680, 715, 756, 821, 825, 854, 876, 884, 909, 932, 949, 973, 981, 992, 1011, 1049, 1065, 1079, 1101, 1114, 1120, 1131, 1150, 1154, 1162, 1181, 1184, 1188, 1192, 1200, 1218, 1233, 1239, 1281, 1296, 1303, 1309, 1310, 1321, 1327, 1353, 1379, 1386, 1388, 1394, 1398, 1411, 1443, 1466, 1471, 1479, 1484, 1492, 1493, 1498, 1499, 1508, 1509, 1518, 1531, 1645, 2980, 2994, 3014, 3015, 3047, 3050, 3050, 3057, 3073, 3078, 3089, 3098, 3111, 3117, 3130, 3138, 3138, 3141, 3196, 3495, 3568, 3584
Zero-point energy: 219.1 kcal/mol
Entropy at 298.15 K (vibrations below 60 cm^-1 counted as 60): 612.6 J/(mol K)
Rotational constants (GHz): 0.414, 0.184, 0.154

**CCO[C@@H]1C[C@@]2(OC)CCC[C@](F)(OCBr)[C@]2(N)N1, C12H22BrFN2O3**

41
CCO[C@@H]1C[C@@]2(OC)CCC[C@](F)(OCBr)[C@]2(N)N1 C12H22BrFN2O3
H 1.3927 1.1115 -2.9592
C -1.5353 2.9669 1.1452
H 2.7170 0.9046 -1.8011
H 2.5546 -3.2315 -1.2920
C -0.0110 -1.0021 0.5682
O 0.8579 0.0959 -1.3097
F -1.1371 -3.0954 0.3560
H -1.1981 0.4685 -0.0860
H 2.9331 -1.4785 0.7767
H 0.8383 -2.4220 1.7810
C -2.8543 -1.4005 -0.6863
H 3.1090 -1.0016 -0.8969
H 1.9925 0.4606 1.8307
C 1.6473 1.1057 -1.9026
H -3.5562 -2.1679 -0.9919
H -2.8050 -1.2852 0.3897
C 2.3944 -1.3796 -0.1656
H 1.7710 -3.4251 0.2454
H -0.1058 1.2922 2.4034
C 0.0172 1.2030 1.3215
C -0.5930 -2.0659 -0.4182
C 1.4560 0.7991 0.9495
C -1.7435 4.2763 0.4267
H 0.5489 -2.0584 -2.1955
H -2.6810 4.7324 0.7414
N -0.8860 0.1309 0.8222
O -1.6033 -1.6193 -1.2699
N 0.3227 -1.5574 1.8725
H 1.9835 1.6444 0.5174
H -1.7826 4.1134 -0.6487
C 0.4872 -2.6719 -1.3021
H 0.1393 -3.6643 -1.5865
H -2.3482 2.2706 0.9246
O -0.2942 2.4239 0.7092
C 1.2690 -0.3631 -0.0182
H 1.4246 2.0859 -1.4785
H -0.5454 -1.7862 2.3397
H -0.9298 4.9658 0.6438
C 1.8490 -2.7546 -0.6132
Br -3.5953 0.2668 -1.3730
H -1.5003 3.1121 2.2304

Frequencies (harmonic, cm-1): 29, 31, 61, 65, 93, 117, 124, 144, 163, 181, 199, 207, 218, 240, 249, 252, 269, 296, 322, 322, 350, 362, 381, 388, 420, 451, 467, 496, 535, 569, 580, 614, 625, 689, 715, 761, 817, 822, 832, 846, 875, 893, 906, 919, 936, 959, 979, 996, 1031, 1038, 1045, 1068, 1080, 1098, 1114, 1122, 1147, 1160, 1172, 1180, 1189, 1192, 1196, 1207, 1215, 1235, 1244, 1266, 1287, 1300, 1309, 1314, 1319, 1332, 1334, 1361, 1372, 1378, 1380, 1398, 1407, 1443, 1469, 1473, 1480, 1483, 1492, 1493, 1502, 1505, 1509, 1518, 1530, 1536, 1650, 3002, 3013, 3038, 3039, 3048, 3055, 3057, 3078, 3082, 3088, 3104, 3106, 3108, 3129, 3132, 3132, 3152, 3158, 3194, 3468, 3513, 3598
Zero-point energy: 219.6 kcal/mol
Entropy at 298.15 K (vibrations below 60 cm^-1 counted as 60): 600.1 J/(mol K)
Rotational constants (GHz): 0.365, 0.278, 0.198